Distorted molecules: computed positions (pm) and forces (nN, ±0.014); atoms in the order of the SMILES, hydrogens last

C=CC/C=C/[C@H](O)[S@@](C)=O

Energy above the relaxed shape: 1407 zJ

22
positions, forces
C -102.1 -192.8 174.7 3.528 6.841 0.485
C 18.0 -163.0 253.6 -10.748 7.373 -15.449
C 104.8 -59.3 185.9 -23.516 7.529 22.977
C 57.6 49.1 119.0 -4.837 4.992 -9.512
C 104.3 58.3 -10.8 7.573 -4.886 0.900
C 69.9 147.1 -115.2 4.504 9.983 1.032
O -14.3 238.3 -63.4 -7.682 6.725 -1.654
S 13.2 85.9 -259.0 -0.746 -4.705 -8.859
C -111.6 -30.4 -201.8 -0.812 -2.336 -3.396
O -55.7 187.6 -348.8 0.847 -0.429 3.229
H -131.6 -113.3 87.0 0.949 -3.545 3.617
H -179.7 -256.8 210.1 -0.327 -1.019 0.017
H 33.4 -243.8 298.7 4.463 -9.159 7.842
H 178.9 -89.1 166.1 28.895 -11.657 -8.951
H 141.6 -13.5 318.2 -0.627 -0.677 -4.793
H -40.9 107.8 129.4 2.874 -1.666 1.087
H 213.8 0.6 -55.8 -5.372 1.662 3.131
H 170.7 223.9 -148.5 -3.146 -4.192 0.721
H -69.8 296.3 -138.3 3.814 -4.017 3.765
H -161.5 -72.9 -308.4 1.736 2.229 5.076
H -177.4 21.8 -132.4 -0.713 -0.439 -0.510
H -60.9 -116.9 -151.4 -0.658 1.394 -0.753

Bond to hydrogen, length, relaxed length, force on H away from its neighbour:
C1–H11 122.0 108.1 -5.140
C1–H12 106.6 108.0 0.855
C2–H13 93.8 108.4 12.392
C3–H14 82.3 109.3 32.396
C3–H15 144.8 109.4 -4.754
C4–H16 115.1 108.4 -3.210
C5–H17 131.7 108.4 -6.265
C6–H18 131.0 109.6 -5.061
O7–H19 109.8 97.4 -6.619
C9–H20 125.1 108.8 -5.773
C9–H21 109.0 108.8 -0.105
C9–H22 112.2 108.8 -1.710

NC(=O)C[C@H](F)Cc1ccccc1

Energy above the relaxed shape: 463 zJ

25
positions, forces
N 317.5 -62.5 177.5 0.015 0.050 0.046
C 181.9 -65.4 184.2 0.016 0.001 0.028
O 119.2 -6.7 270.6 -0.003 -0.010 -0.022
C 114.0 -149.4 77.5 0.001 -0.026 -0.007
C 130.4 -94.3 -63.0 -0.027 0.005 -0.026
F 265.8 -105.6 -99.3 0.003 0.000 -0.017
C 88.8 50.8 -80.1 0.152 0.058 0.259
C -60.6 67.1 -70.1 2.520 -0.107 0.474
C -140.2 50.7 -183.5 11.781 -0.594 1.489
C -260.4 66.2 -149.0 -13.629 -2.901 -20.150
C -338.9 91.1 -53.6 -3.164 2.429 11.215
C -260.3 107.4 59.9 -0.448 0.559 2.603
C -121.9 95.4 51.9 0.085 0.022 0.169
H 363.8 -92.6 93.8 0.011 -0.015 -0.017
H 365.0 0.8 239.4 -0.021 -0.024 -0.023
H 154.0 -250.9 79.5 -0.010 0.022 0.008
H 8.2 -153.3 102.0 -0.003 0.007 0.003
H 75.2 -157.1 -133.0 0.007 -0.019 0.006
H 123.5 83.4 -178.2 -0.016 -0.001 -0.007
H 139.1 111.9 -5.1 0.079 -0.001 0.016
H -93.4 29.6 -278.9 -0.935 0.067 -0.033
H -338.7 50.1 -264.5 3.108 0.634 4.572
H -446.4 100.7 -47.2 0.327 -0.198 -0.854
H -306.5 129.6 155.0 0.169 0.045 0.296
H -61.4 106.5 141.0 -0.019 -0.003 -0.031

Bond to hydrogen, length, relaxed length, force on H away from its neighbour:
N1–H14 100.3 100.3 0.024
N1–H15 100.5 100.5 -0.039
C4–H16 109.1 109.1 -0.024
C4–H17 108.7 108.7 0.003
C5–H18 109.0 109.0 0.004
C7–H19 109.0 109.0 0.001
C7–H20 109.0 109.0 0.047
C9–H21 108.3 108.3 -0.388
C10–H22 140.5 108.0 -5.565
C11–H23 108.1 108.1 -0.393
C12–H24 108.0 108.0 0.198
C13–H25 108.3 108.3 -0.036

C=C(C)/C=C\C=C\c1ccc(C(F)(F)F)cc1

Energy above the relaxed shape: 499 zJ

30
positions, forces
C -474.0 -164.0 253.0 4.929 1.987 -5.210
C -353.2 -123.7 182.6 -7.299 -1.620 3.309
C -235.5 -85.5 267.4 0.296 -3.124 -1.503
C -362.4 -116.0 34.2 -0.428 -0.385 7.761
C -269.6 -79.3 -45.8 7.720 2.127 -10.186
C -121.5 -36.8 -33.0 -11.464 -3.764 10.538
C -45.9 -6.1 -126.6 3.949 0.908 -10.255
C 88.5 33.1 -118.7 8.628 4.490 2.941
C 175.2 54.8 -234.0 -17.993 -6.770 -3.199
C 295.4 88.9 -235.9 12.769 3.169 3.151
C 360.8 112.9 -112.1 -1.644 1.671 -0.109
C 497.3 169.1 -114.3 5.815 -2.546 2.245
F 564.9 153.3 8.1 -2.714 1.565 -1.011
F 585.2 97.7 -191.2 -1.924 0.463 -1.300
F 509.6 295.4 -152.4 -0.740 -0.099 0.356
C 285.8 113.1 5.6 2.481 0.139 1.584
C 155.8 74.1 9.0 -0.687 -2.179 -11.719
H -565.0 -180.5 192.9 0.834 -0.190 1.025
H -472.3 -172.3 359.6 -0.324 -0.046 0.497
H -255.9 -99.6 373.3 -0.013 -0.055 -0.199
H -153.1 -152.9 234.8 -0.172 0.940 0.899
H -209.4 14.8 248.1 0.815 1.926 -0.170
H -455.6 -138.1 -3.9 -2.854 -0.959 -1.183
H -291.1 -85.1 -160.1 -0.077 0.308 3.114
H -97.0 -34.5 71.3 1.301 0.385 0.309
H -83.2 -19.8 -229.4 0.099 0.356 0.532
H 118.5 21.7 -333.1 2.263 1.515 2.926
H 358.7 95.4 -320.4 0.142 0.037 -1.624
H 331.8 137.8 102.0 0.162 0.034 -0.880
H 97.1 61.4 85.7 -3.869 -0.282 7.368

Bond to hydrogen, length, relaxed length, force on H away from its neighbour:
C1–H18 110.3 108.0 -1.218
C1–H19 106.9 108.1 0.494
C3–H20 108.8 108.7 -0.184
C3–H21 111.3 109.0 -0.960
C3–H22 105.4 109.0 2.065
C4–H23 103.1 108.4 3.223
C5–H24 116.4 108.5 -3.058
C6–H25 107.2 107.9 0.606
C7–H26 110.2 108.6 -0.574
C9–H27 118.9 108.1 -3.940
C10–H28 105.8 108.0 1.385
C16–H29 109.6 108.0 -0.698
C17–H30 97.4 108.1 8.169